Calculated bond dissociation enthalpy by substituent (isolated molecules, 298.15 K, ±2 kJ/mol)

{"substituent": "methyl", "molecule": "CCC(=O)Nc1cccc(C=O)c1", "product": "CCC([NH])=O + O=Cc1c[c]ccc1", "bond_dissociation_enthalpy_kj_per_mol": 461.7}
{"substituent": "isopropyl", "molecule": "CC(C)CC(=O)Nc1cccc(C=O)c1", "product": "CC(C)CC([NH])=O + O=Cc1c[c]ccc1", "bond_dissociation_enthalpy_kj_per_mol": 464.2}
{"substituent": "ethynyl", "molecule": "C#CCC(=O)Nc1cccc(C=O)c1", "product": "C#CCC([NH])=O + O=Cc1c[c]ccc1", "bond_dissociation_enthalpy_kj_per_mol": 475.2}
{"substituent": "methoxy", "molecule": "COCC(=O)Nc1cccc(C=O)c1", "product": "COCC([NH])=O + O=Cc1c[c]ccc1", "bond_dissociation_enthalpy_kj_per_mol": 479.9}
{"substituent": "fluoro", "molecule": "O=Cc1cccc(NC(=O)CF)c1", "product": "O=Cc1c[c]ccc1 + [NH]C(=O)CF", "bond_dissociation_enthalpy_kj_per_mol": 480.1}

{"substituent": "trimethylsilyl", "molecule": "C[Si](C)(C)CCC(Cl)CCO", "product": "C[Si](C)(C)CC[C](Cl)CCO + [H]", "bond_dissociation_enthalpy_kj_per_mol": 401.1}
{"substituent": "4-cyanophenyl", "molecule": "N#Cc1ccc(CCC(Cl)CCO)cc1", "product": "N#Cc1ccc(CC[C](Cl)CCO)cc1 + [H]", "bond_dissociation_enthalpy_kj_per_mol": 401.8}
{"substituent": "benzyl", "molecule": "OCCC(Cl)CCCc1ccccc1", "product": "OCC[C](Cl)CCCc1ccccc1 + [H]", "bond_dissociation_enthalpy_kj_per_mol": 403.8}
{"substituent": "H", "molecule": "CCC(Cl)CCO", "product": "CC[C](Cl)CCO + [H]", "bond_dissociation_enthalpy_kj_per_mol": 404.9}
{"substituent": "dihydroxyboryl", "molecule": "OCCC(Cl)CCB(O)O", "product": "OCC[C](Cl)CCB(O)O + [H]", "bond_dissociation_enthalpy_kj_per_mol": 414.4}

{"substituent": "dimethylphosphino", "molecule": "CP(C)C(=O)CCC(=O)S(C)(=O)=O", "product": "CP(C)[C]=O + [CH2]CC(=O)S(C)(=O)=O", "bond_dissociation_enthalpy_kj_per_mol": 327.2}
{"substituent": "H", "molecule": "CS(=O)(=O)C(=O)CCC=O", "product": "[CH2]CC(=O)S(C)(=O)=O + [CH]=O", "bond_dissociation_enthalpy_kj_per_mol": 352.1}
{"substituent": "carboxy", "molecule": "CS(=O)(=O)C(=O)CCC(=O)C(=O)O", "product": "[CH2]CC(=O)S(C)(=O)=O + O=[C]C(=O)O", "bond_dissociation_enthalpy_kj_per_mol": 368.8}
{"substituent": "acetoxy", "molecule": "CC(=O)OC(=O)CCC(=O)S(C)(=O)=O", "product": "CC(=O)O[C]=O + [CH2]CC(=O)S(C)(=O)=O", "bond_dissociation_enthalpy_kj_per_mol": 378.0}
{"substituent": "methoxy", "molecule": "COC(=O)CCC(=O)S(C)(=O)=O", "product": "CO[C]=O + [CH2]CC(=O)S(C)(=O)=O", "bond_dissociation_enthalpy_kj_per_mol": 395.0}